Conformers (computed, gas phase, atoms numbered as in the SMILES, hydrogens last, ±0.4 kJ/mol):

**CC(=O)c1[nH]c(C(C)(C)C)nc1OCC[N+](=O)[O-]**

conformer	shape	ΔE (kJ/mol)
1	C1-C2-C4-N5 -179°; N5-C6-C7-C8 120°; N11-C12-O13-C14 4°; C12-O13-C14-C15 76°; O13-C14-C15-N16 60°	0.0
2	C1-C2-C4-N5 180°; N5-C6-C7-C8 -1°; N11-C12-O13-C14 -8°; C12-O13-C14-C15 -176°; O13-C14-C15-N16 63°	2.2
3	C1-C2-C4-N5 -178°; N5-C6-C7-C8 -176°; N11-C12-O13-C14 12°; C12-O13-C14-C15 74°; O13-C14-C15-N16 57°	3.6
4	C1-C2-C4-N5 180°; N5-C6-C7-C8 -5°; N11-C12-O13-C14 3°; C12-O13-C14-C15 83°; O13-C14-C15-N16 -88°	4.6

**CO[C@@H]1CCC[C@@H](Cl)O1**

conformer	shape	ΔE (kJ/mol)
1	C1-O2-C3-C4 -172°; O2 on C3 equatorial; Cl8 on C7 axial	0.0
2	C1-O2-C3-C4 57°; O2 on C3 equatorial; Cl8 on C7 axial	11.3
3	C1-O2-C3-C4 -172°	13.0
4	C1-O2-C3-C4 -94°; O2 on C3 equatorial; Cl8 on C7 axial	16.6
5	C1-O2-C3-C4 -173°	22.4

**CO[C@@H]1CCC[C@H](Cl)O1**

conformer	shape	ΔE (kJ/mol)
1	C1-O2-C3-C4 -174°; O2 on C3 axial; Cl8 on C7 axial	0.0
2	C1-O2-C3-C4 -175°; O2 on C3 equatorial; Cl8 on C7 equatorial	8.7
3	C1-O2-C3-C4 -169°	11.4
4	C1-O2-C3-C4 59°; O2 on C3 equatorial; Cl8 on C7 equatorial	18.9
5	C1-O2-C3-C4 -175°	19.9

**CC(C)[C@@H]1C=C(C(F)F)C1**

conformer	shape	ΔE (kJ/mol)
1	C1-C2-C4-C5 -66°; C5-C6-C7-F8 120°	0.0
2	C1-C2-C4-C5 171°; C5-C6-C7-F8 122°	4.2
3	C1-C2-C4-C5 -66°; C5-C6-C7-F8 173°	7.9